Computed enthalpies of isomers of C6H11NO2 (isolated molecules, 298.15 K, ±0.008 eV):

{"isomer": "CC(=O)N/C=C\\CCO", "relative_enthalpy_ev": 0.000}
{"isomer": "CC(=O)N/C=C/CCO", "relative_enthalpy_ev": 0.062}